**Computed conformers of C#CC[P@](OC(=O)c1nnon1)[C@@H](S)[C@@H](C)[Si](C)(C)C (gas phase, atoms numbered as in the SMILES, hydrogens last, from a machine-learned potential, ±0.4 kJ/mol)**

conformer	shape	energy above the lowest (kJ/mol)
1	C2-C3-P4-O5 52°; C3-P4-O5-C6 75°; P4-O5-C6-O7 -9°; O5-C6-C8-N9 -6°; C3-P4-C13-S14 168°	0.00
2	C2-C3-P4-O5 162°; C3-P4-O5-C6 74°; P4-O5-C6-O7 -8°; O5-C6-C8-N9 -180°; C3-P4-C13-S14 47°	6.46
3	C2-C3-P4-O5 10°; C3-P4-O5-C6 72°; P4-O5-C6-O7 1°; O5-C6-C8-N9 -178°; C3-P4-C13-S14 48°	6.96
4	C2-C3-P4-O5 162°; C3-P4-O5-C6 165°; P4-O5-C6-O7 9°; O5-C6-C8-N9 -176°; C3-P4-C13-S14 46°	7.08
5	C2-C3-P4-O5 -62°; C3-P4-O5-C6 108°; P4-O5-C6-O7 -1°; O5-C6-C8-N9 174°; C3-P4-C13-S14 63°	8.88